# Proton affinities, calculated (isolated molecules, 298.15 K, ±0.5 kcal/mol)

## CC(=O)c1cc(Cc2ccccc2)on1

ion formed,atom,proton affinity (kcal/mol)
CC(=O)c1cc(Cc2ccccc2)o[nH+]1,N,208.6
CC(=[OH+])c1cc(Cc2ccccc2)on1,O,200.4

## Brc1ncccc1-c1ccccc1

ion formed,atom,proton affinity (kcal/mol)
Brc1[nH+]cccc1-c1ccccc1,N,221.1

## NCC(N)CC(=O)O

ion formed,atom,proton affinity (kcal/mol)
NCC([NH3+])CC(=O)O,N,230.4
NC(C[NH3+])CC(=O)O,N,227.8

## CCC(=O)SCC1CC1

ion formed,atom,proton affinity (kcal/mol)
CCC(=[OH+])SCC1CC1,O,203.6
CCC(=O)[SH+]CC1CC1,S,194.0

## O=C(O)C1C=C(B(O)O)C1

ion formed,atom,proton affinity (kcal/mol)
OB(O)C1=CC(C(O)=[OH+])C1,O,198.7
O=C(O)C1C=C(B(O)[OH2+])C1,O,181.4